**Bonds broken and formed, calculated (gas phase, 298.15 K, bond dissociation enthalpies in kJ/mol, ±2 kJ/mol)**

C=CCSC=Cc1ccncc1 + methane (C) -> C=CCSC + C=Cc1ccncc1: ΔH 27.5 kJ/mol
  broken: S-C in C=CCSC=Cc1ccncc1 367.3, C-H in methane (C) 438.0
  formed: S-C in C=CCSC 313.0, C-H in C=Cc1ccncc1 464.8

N#Cc1cocc1O + chlorine (ClCl) -> hydrogen chloride (Cl) + N#Cc1coc(Cl)c1O: ΔH -104.4 kJ/mol
  broken: H-C in N#Cc1cocc1O 513.4, Cl-Cl in chlorine (ClCl) 242.0
  formed: H-Cl in hydrogen chloride (Cl) 431.1, C-Cl in N#Cc1coc(Cl)c1O 428.7